## Enthalpies of homolysis of CN(C)c1nc(O)co1 (calculated, isolated molecules, 298.15 K, ±0.5 kcal/mol)

| bond | radicals formed | enthalpy of homolysis (kcal/mol) |
| --- | --- | --- |
| C-O | CN(C)c1n[c]co1 + [OH] (hydroxyl radical) | 117.8 |
| C-H | CN(C)c1nc(O)[c]o1 + [H] (hydrogen atom) | 113.2 |
| C-N | C[N]C + Oc1co[c]n1 | 108.6 |
| C-H | [CH2]N(C)c1nc(O)co1 + [H] (hydrogen atom) | 92.4 |
| O-H | CN(C)c1nc([O])co1 + [H] (hydrogen atom) | 76.9 |
| C-N | [CH3] (methyl radical) + C[N]c1nc(O)co1 | 66.5 |